## Computed bonds broken and formed (gas phase, 298.15 K, bond dissociation enthalpies in kcal/mol, ±0.5 kcal/mol)

CC(=O)CC=CCC#N + water, O → N#CO + CC=CCC(C)=O: ΔH 19.2 kcal/mol
  broken: C-C in CC(=O)CC=CCC#N 105.5, O-H in water, O 118.6
  formed: C-O in N#CO 117.6, C-H in CC=CCC(C)=O 87.3